# Isomers, computed (gas phase, 298.15 K)

## C18H27N5O (±0.3 kcal/mol)

isomer: ΔH relative to the lowest isomer listed (kcal/mol)
c1cc2c(nn1)C[C@@H](N[C@@H]1O[C@H]3NCC[C@H]3[C@@H]3CC[C@@H]31)CCNC2: 0.0
c1cc2c(nn1)C[C@@H](N[C@@H]1O[C@H]3NCC[C@H]3[C@@H]3CC[C@H]31)CCNC2: 3.7
c1cc2c(nn1)C[C@@H](N[C@@H]1O[C@@H]3NCC[C@@H]3[C@H]3CC[C@@H]31)CCNC2: 6.1
c1cc2c(nn1)C[C@@H](N[C@@H]1O[C@@H]3NCC[C@H]3[C@H]3CC[C@@H]31)CCNC2: 19.3

## C16H26N4O (±0.3 kcal/mol)

O=C(N[C@@H]1CCCC[C@H]2CCCCN[C@@H]2C1)c1cnc[nH]1: 0.0
O=C(N[C@@H]1CCCC[C@H]2CCCCN[C@H]2C1)c1cnc[nH]1: 2.6
O=C(N[C@@H]1CCCC[C@@H]2CCCCN[C@@H]2C1)c1cnc[nH]1: 3.0
O=C(N[C@@H]1CCCC[C@@H]2CCCCN[C@H]2C1)c1cnc[nH]1: 4.2

## C14H22O5S (±0.9 kcal/mol)

O=C(O)[C@@]1(O)CCCC[C@H]1O[C@@H]1C[C@H]2OCCC[C@H]2S1: 0.0
O=S(=O)([C@@H]1CC[C@@H]2CCO[C@@H]2O1)[C@@H]1OCC[C@H]2CC[C@H]21: 54.3

## C14H19NS (±0.3 kcal/mol)

C=C[C@@H](C[C@H](C=C)c1ccc(N)cc1)SC: 0.0
C=C[C@H](C[C@H](C=C)SC)c1ccc(N)cc1: 1.4